# Bond lengths and angles of O=C(N[C@@H]1CCC[C@@H]2CC[C@H]21)[C@@H](CF)Oc1snnc1C(F)(F)F, computed (isolated molecules, atoms numbered as in the SMILES, hydrogens last)

bond     length (Å)
O1=C2    1.219
C2-N3    1.341
N3-C4    1.453
C4-C5    1.537
C5-C6    1.539
C6-C7    1.539
C7-C8    1.509
C8-C9    1.544
C9-C10   1.560
C10-C11  1.542
C2-C12   1.532
C12-C13  1.507
C13-F14  1.380
C12-O15  1.435
O15-C16  1.336
C16:S17  1.705
S17:N18  1.701
N18:N19  1.282
N19:C20  1.355
C20-C21  1.495
C21-F22  1.348
C21-F23  1.323
C21-F24  1.335
C11-C4   1.507
C20:C16  1.375
C11-C8   1.525

angle      value (degrees)
O1-C2-N3   126.4
O1-C2-C12  118.5
N3-C2-C12  115.1
C2-N3-C4   123.4
N3-C4-C5   110.9
N3-C4-C11  112.5
C5-C4-C11  105.8
C4-C5-C6   114.0
C5-C6-C7   114.3
C6-C7-C8   105.5
C7-C8-C9   131.4
C7-C8-C11  112.2
C9-C8-C11  87.3
C8-C9-C10  86.7